Conformers (computed, isolated molecules, atoms numbered as in the SMILES, hydrogens last, from a machine-learned potential, ±0.4 kJ/mol)

CCN[C@@H]1C[C@@H](Cl)[C@H](C(N)=O)C1:

conformer	shape	ΔE (kJ/mol)
1	C1-C2-N3-C4 171°; C2-N3-C4-C5 179°; C6-C8-C9-N10 55°; C8-C9-N10-H24 -2°	0.00
2	C1-C2-N3-C4 -174°; C2-N3-C4-C5 -166°; C6-C8-C9-N10 93°; C8-C9-N10-H24 -169°	2.15
3	C1-C2-N3-C4 -177°; C2-N3-C4-C5 -172°; C6-C8-C9-N10 89°; C8-C9-N10-H24 -178°	2.79

CCN[C@@H]1C[C@H](Cl)[C@H](C(N)=O)C1:

conformer	shape	ΔE (kJ/mol)
1	C1-C2-N3-C4 179°; C2-N3-C4-C5 -61°; C6-C8-C9-N10 98°; C8-C9-N10-H24 -20°; hydrogen bond N3-H···O11 2.25 Å	0.00
2	C1-C2-N3-C4 176°; C2-N3-C4-C5 -70°; C6-C8-C9-N10 -129°; C8-C9-N10-H24 14°	7.37
3	C1-C2-N3-C4 180°; C2-N3-C4-C5 -178°; C6-C8-C9-N10 -127°; C8-C9-N10-H24 174°	9.00
4	C1-C2-N3-C4 -79°; C2-N3-C4-C5 -70°; C6-C8-C9-N10 -128°; C8-C9-N10-H24 14°	10.95

CCN[C@@H]1CCC[C@H]2C[C@@]21NO[C@H](N)O:

conformer	shape	ΔE (kJ/mol)
1	C1-C2-N3-C4 -176°; C2-N3-C4-C5 -69°; C9-C10-N11-O12 -99°; C10-N11-O12-C13 114°; N11-O12-C13-N14 176°	0.00
2	C1-C2-N3-C4 -174°; C2-N3-C4-C5 -68°; C9-C10-N11-O12 -88°; C10-N11-O12-C13 169°; N11-O12-C13-N14 -171°	2.13
3	C1-C2-N3-C4 -178°; C2-N3-C4-C5 -165°; C9-C10-N11-O12 -79°; C10-N11-O12-C13 -144°; N11-O12-C13-N14 64°	4.15
4	C1-C2-N3-C4 85°; C2-N3-C4-C5 -79°; C9-C10-N11-O12 -98°; C10-N11-O12-C13 114°; N11-O12-C13-N14 176°	9.77

CCN[C@@H]1CCC[C@H]2C[C@]21NO[C@@H](N)O:

conformer	shape	ΔE (kJ/mol)
1	C1-C2-N3-C4 -176°; C2-N3-C4-C5 -65°; C9-C10-N11-O12 -146°; C10-N11-O12-C13 143°; N11-O12-C13-N14 -175°; hydrogen bond N3-H···O12 2.25 Å	0.00
2	C1-C2-N3-C4 -166°; C2-N3-C4-C5 -59°; C9-C10-N11-O12 83°; C10-N11-O12-C13 -142°; N11-O12-C13-N14 68°; hydrogen bond N3-H···O12 2.12 Å	8.85
3	C1-C2-N3-C4 -180°; C2-N3-C4-C5 -71°; C9-C10-N11-O12 -158°; C10-N11-O12-C13 140°; N11-O12-C13-N14 -176°	10.22
4	C1-C2-N3-C4 -178°; C2-N3-C4-C5 -70°; C9-C10-N11-O12 28°; C10-N11-O12-C13 101°; N11-O12-C13-N14 165°; hydrogen bond O15-H···N3 1.83 Å	14.59
5	C1-C2-N3-C4 157°; C2-N3-C4-C5 74°; C9-C10-N11-O12 61°; C10-N11-O12-C13 132°; N11-O12-C13-N14 165°; hydrogen bond N3-H···O15 2.15 Å	21.75